Electron affinities of radicals (computed, gas phase, 298.15 K, ±3 kJ/mol)

radical	anion	electron affinity (kJ/mol)
O=C(O)[CH]NS(=O)(=O)c1ccccc1	O=C(O)[CH-]NS(=O)(=O)c1ccccc1	211.5
O=C[CH]NS(=O)(=O)c1ccccc1	O=C[CH-]NS(=O)(=O)c1ccccc1	226.0
O=C(O)[CH]NS(=O)(=O)c1cccc(S)c1	O=C(O)[CH-]NS(=O)(=O)c1cccc(S)c1	233.5
O=C[CH]NS(=O)(=O)c1cccc(F)c1	O=C[CH-]NS(=O)(=O)c1cccc(F)c1	238.3
O=C[CH]NS(=O)(=O)c1cccc(Br)c1	O=C[CH-]NS(=O)(=O)c1cccc(Br)c1	242.3
O=C(O)[CH]NS(=O)(=O)c1cccc([N+](=O)[O-])c1	O=C(O)[CH-]NS(=O)(=O)c1cccc([N+](=O)[O-])c1	249.8
O=C[CH]NS(=O)(=O)c1cccc(O)c1	O=C[CH-]NS(=O)(=O)c1cccc(O)c1	250.0
O=C[CH]NS(=O)(=O)c1cccc(C(=O)O)c1	O=C[CH-]NS(=O)(=O)c1cccc(C(=O)O)c1	263.9
[O]c1cccc(S(=O)(=O)NCC=O)c1	O=CCNS(=O)(=O)c1cccc([O-])c1	292.3
O=C(O)CNS(=O)(=O)c1cccc([S])c1	O=C(O)CNS(=O)(=O)c1cccc([S-])c1	307.1
O=CC[N]S(=O)(=O)c1ccccc1	O=CC[N-]S(=O)(=O)c1ccccc1	340.1
O=C(O)c1cccc(S(=O)(=O)[N]CCO)c1	O=C(O)c1cccc(S(=O)(=O)[N-]CCO)c1	345.3
O=CC[N]S(=O)(=O)c1cccc(O)c1	O=CC[N-]S(=O)(=O)c1cccc(O)c1	348.5
O=CC[N]S(=O)(=O)c1cccc(F)c1	O=CC[N-]S(=O)(=O)c1cccc(F)c1	354.9
O=CC[N]S(=O)(=O)c1cccc(C(=O)O)c1	O=CC[N-]S(=O)(=O)c1cccc(C(=O)O)c1	363.0
O=CC[N]S(=O)(=O)c1cccc(Br)c1	O=CC[N-]S(=O)(=O)c1cccc(Br)c1	363.3
O=C(O)c1cccc(S(=O)(=O)[N]CC(F)(F)F)c1	O=C(O)c1cccc(S(=O)(=O)[N-]CC(F)(F)F)c1	364.3
O=C(O)c1cccc(S(=O)(=O)[N]CF)c1	O=C(O)c1cccc(S(=O)(=O)[N-]CF)c1	366.1
O=C(O)C[N]S(=O)(=O)c1ccccc1	O=C(O)C[N-]S(=O)(=O)c1ccccc1	381.7
O=C(O)c1cccc(S(=O)(=O)[N]CCl)c1	O=C(O)c1cccc(S(=O)(=O)[N-]CCl)c1	384.8
[O]C(=O)c1cccc(S(=O)(=O)NCF)c1	O=C([O-])c1cccc(S(=O)(=O)NCF)c1	388.2
O=C(O)C[N]S(=O)(=O)c1cccc(S)c1	O=C(O)C[N-]S(=O)(=O)c1cccc(S)c1	390.2
[O]C(=O)c1cccc(S(=O)(=O)NCCl)c1	O=C([O-])c1cccc(S(=O)(=O)NCCl)c1	390.9
[O]C(=O)c1cccc(S(=O)(=O)NCCO)c1	O=C([O-])c1cccc(S(=O)(=O)NCCO)c1	399.4
[O]C(=O)c1cccc(S(=O)(=O)NCC=O)c1	O=CCNS(=O)(=O)c1cccc(C(=O)[O-])c1	399.6
[O]C(=O)c1cccc(S(=O)(=O)NCC(F)(F)F)c1	O=C([O-])c1cccc(S(=O)(=O)NCC(F)(F)F)c1	404.1
O=C(O)C[N]S(=O)(=O)c1cccc([N+](=O)[O-])c1	O=C(O)C[N-]S(=O)(=O)c1cccc([N+](=O)[O-])c1	413.2
[O]C(=O)CNS(=O)(=O)c1ccccc1	O=C([O-])CNS(=O)(=O)c1ccccc1	419.7
[O]C(=O)CNS(=O)(=O)c1cccc(S)c1	O=C([O-])CNS(=O)(=O)c1cccc(S)c1	437.1
[O]C(=O)CNS(=O)(=O)c1cccc([N+](=O)[O-])c1	O=C([O-])CNS(=O)(=O)c1cccc([N+](=O)[O-])c1	447.0